Calculated conformers (isolated molecules, atoms numbered as in the SMILES, hydrogens last, ±0.4 kJ/mol):

CC(C)[C@@]1(Br)C[C@@H](CO[C@H]2CCC[C@H]2O)CO[C@@H]1C=O

conformer,shape,ΔE (kJ/mol)
1,C1-C2-C4-Br5 168°; C6-C7-C8-O9 61°; C7-C8-O9-C10 -175°; C8-O9-C10-C11 167°; C13-C14-O15-H41 141°; C2 on C4 equatorial; Br5 on C4 axial; C8 on C7 equatorial; C19 on C18 equatorial; hydrogen bond O15-H···O9 2.14 Å,0.0
2,C1-C2-C4-Br5 167°; C6-C7-C8-O9 -178°; C7-C8-O9-C10 -178°; C8-O9-C10-C11 167°; C13-C14-O15-H41 143°; C2 on C4 equatorial; Br5 on C4 axial; C8 on C7 equatorial; C19 on C18 equatorial; hydrogen bond O15-H···O9 2.17 Å,1.6
3,C1-C2-C4-Br5 168°; C6-C7-C8-O9 62°; C7-C8-O9-C10 -164°; C8-O9-C10-C11 165°; C13-C14-O15-H41 -165°; C2 on C4 equatorial; Br5 on C4 axial; C8 on C7 equatorial; C19 on C18 equatorial,12.7
4,C1-C2-C4-Br5 42°; C6-C7-C8-O9 62°; C7-C8-O9-C10 176°; C8-O9-C10-C11 68°; C13-C14-O15-H41 156°; C2 on C4 equatorial; Br5 on C4 axial; C8 on C7 equatorial; C19 on C18 equatorial; hydrogen bond O15-H···O9 2.19 Å,12.9
5,C1-C2-C4-Br5 -68°; C6-C7-C8-O9 -176°; C7-C8-O9-C10 -174°; C8-O9-C10-C11 170°; C13-C14-O15-H41 141°; C2 on C4 equatorial; Br5 on C4 axial; C8 on C7 equatorial; C19 on C18 equatorial; hydrogen bond O15-H···O9 2.15 Å,14.7

CC(C)[C@@]1(Br)C[C@](Cl)([N+](=O)[O-])Cc2nonc21

conformer,shape,ΔE (kJ/mol)
1,C1-C2-C4-Br5 -66°; C6-C7-N9-O10 61°,0.0
2,C1-C2-C4-Br5 -69°; C6-C7-N9-O10 -116°,3.6
3,C1-C2-C4-Br5 48°; C6-C7-N9-O10 62°,5.3
4,C1-C2-C4-Br5 -73°; C6-C7-N9-O10 -138°,6.6
5,C1-C2-C4-Br5 -71°; C6-C7-N9-O10 -150°,8.7

CC(C)C1(C#C[C@@H]2CSCC[C@H]3CCCC[C@H]32)CCC1

conformer,shape,ΔE (kJ/mol)
1,C1-C2-C4-C5 62°; C11 on C12 equatorial; C7 on C17 axial,0.0
2,C1-C2-C4-C5 -63°; C11 on C12 axial; C7 on C17 equatorial,2.4
3,C1-C2-C4-C5 -67°; C11 on C12 equatorial; C7 on C17 axial,9.4
4,C1-C2-C4-C5 170°; C11 on C12 axial; C7 on C17 equatorial,12.5
5,C1-C2-C4-C5 170°,23.2

CC(C)[C@@]1(C#CCN)CCC[C@H](C(=O)CC(N)=O)C1

conformer,shape,ΔE (kJ/mol)
1,C1-C2-C4-C5 -60°; C6-C7-N8-H29 -58°; C11-C12-C13-O14 -111°; C12-C13-C15-C16 -113°; C13-C15-C16-N17 -55°; C2 on C4 axial; C5 on C4 equatorial; C13 on C12 equatorial; hydrogen bond N17-H···O14 2.15 Å,0.0
2,C1-C2-C4-C5 -61°; C6-C7-N8-H29 175°; C11-C12-C13-O14 -14°; C12-C13-C15-C16 112°; C13-C15-C16-N17 55°; C2 on C4 axial; C5 on C4 equatorial; C13 on C12 equatorial; hydrogen bond N17-H···O14 2.16 Å,4.1
3,C1-C2-C4-C5 -62°; C6-C7-N8-H29 -168°; C11-C12-C13-O14 179°; C12-C13-C15-C16 89°; C13-C15-C16-N17 60°; C2 on C4 equatorial; C5 on C4 axial; C13 on C12 axial,4.8
4,C1-C2-C4-C5 63°; C6-C7-N8-H29 -177°; C11-C12-C13-O14 -15°; C12-C13-C15-C16 113°; C13-C15-C16-N17 54°; C2 on C4 axial; C5 on C4 equatorial; C13 on C12 equatorial; hydrogen bond N17-H···O14 2.15 Å,5.0
5,C1-C2-C4-C5 -59°; C6-C7-N8-H29 175°; C11-C12-C13-O14 119°; C12-C13-C15-C16 116°; C13-C15-C16-N17 55°; C2 on C4 axial; C5 on C4 equatorial; C13 on C12 equatorial; hydrogen bond N17-H···O14 2.13 Å,9.1

CC(C)[C@@]1(C#N)C[C@@H]2CCN[C@@H]2CN1

conformer,shape,ΔE (kJ/mol)
1,C1-C2-C4-C5 62°; C2 on C4 equatorial; C5 on C4 axial; C9 on C8 axial; N11 on C12 equatorial,0.0
2,C1-C2-C4-C5 61°; C2 on C4 equatorial; C5 on C4 axial; C9 on C8 axial; N11 on C12 equatorial,0.2
3,C1-C2-C4-C5 -60°; C2 on C4 equatorial; C5 on C4 axial; C9 on C8 axial; N11 on C12 equatorial,3.8
4,C1-C2-C4-C5 -59°; C2 on C4 equatorial; C5 on C4 axial; C9 on C8 axial; N11 on C12 equatorial,3.8
5,C1-C2-C4-C5 59°; C2 on C4 equatorial; C5 on C4 axial; C9 on C8 axial; N11 on C12 equatorial,10.2

CC(C)[C@@]1(C#N)C[C@@H]2CCN[C@H]2CN1

conformer,shape,ΔE (kJ/mol)
1,C1-C2-C4-C5 57°; C2 on C4 axial; C5 on C4 equatorial; C9 on C8 equatorial; N11 on C12 equatorial,0.0
2,C1-C2-C4-C5 63°,8.5
3,C1-C2-C4-C5 174°,11.3
4,C1-C2-C4-C5 -61°,12.0
5,C1-C2-C4-C5 50°,13.9